Calculated conformers (isolated molecules, atoms numbered as in the SMILES, hydrogens last, ±0.1 kcal/mol)

C/C(=N/O)[C@@H]1O[C@@H](C=O)[C@H]([N+](=O)[O-])O1

conformer  shape                                                                       relative energy (kcal/mol)
1          C2-N3-O4-H18 180°; C1-C2-C5-O6 34°; O6-C7-C8-O9 146°; C7-C10-N11-O12 71°    0.00
2          C2-N3-O4-H18 180°; C1-C2-C5-O6 28°; O6-C7-C8-O9 148°; C7-C10-N11-O12 73°    0.00
3          C2-N3-O4-H18 180°; C1-C2-C5-O6 40°; O6-C7-C8-O9 146°; C7-C10-N11-O12 -110°  0.01
4          C2-N3-O4-H18 179°; C1-C2-C5-O6 16°; O6-C7-C8-O9 4°; C7-C10-N11-O12 -104°    0.73

C/C(=N/O)N(OC=O)[C@@H]1N[C@@H]1S(N)(=O)=O

conformer  shape                                                                                                                        relative energy (kcal/mol)
1          C2-N3-O4-H19 177°; C1-C2-N5-O6 5°; C2-N5-O6-C7 136°; N5-O6-C7-O8 170°; C2-N5-C9-N10 165°; hydrogen bond N13-H···O8 2.26 Å    0.00
2          C2-N3-O4-H19 -177°; C1-C2-N5-O6 -2°; C2-N5-O6-C7 -95°; N5-O6-C7-O8 9°; C2-N5-C9-N10 -144°; hydrogen bond N10-H···O14 2.22 Å  0.31
3          C2-N3-O4-H19 177°; C1-C2-N5-O6 84°; C2-N5-O6-C7 115°; N5-O6-C7-O8 -177°; C2-N5-C9-N10 -62°; hydrogen bond N13-H···O4 2.16 Å  1.82
4          C2-N3-O4-H19 172°; C1-C2-N5-O6 21°; C2-N5-O6-C7 74°; N5-O6-C7-O8 -5°; C2-N5-C9-N10 179°; hydrogen bond N10-H···O14 2.22 Å    1.96

C/C(=N/O)N(OC=O)[C@@H]1N[C@H]1S(N)(=O)=O

conformer  shape                                                                                                                        relative energy (kcal/mol)
1          C2-N3-O4-H19 173°; C1-C2-N5-O6 10°; C2-N5-O6-C7 -131°; N5-O6-C7-O8 -178°; C2-N5-C9-N10 176°                                  0.00
2          C2-N3-O4-H19 175°; C1-C2-N5-O6 15°; C2-N5-O6-C7 -120°; N5-O6-C7-O8 5°; C2-N5-C9-N10 179°                                     1.74
3          C2-N3-O4-H19 -177°; C1-C2-N5-O6 126°; C2-N5-O6-C7 131°; N5-O6-C7-O8 7°; C2-N5-C9-N10 -80°                                    2.17
4          C2-N3-O4-H19 -167°; C1-C2-N5-O6 51°; C2-N5-O6-C7 -126°; N5-O6-C7-O8 -3°; C2-N5-C9-N10 149°; hydrogen bond N10-H···O8 2.24 Å  2.58
5          C2-N3-O4-H19 177°; C1-C2-N5-O6 -135°; C2-N5-O6-C7 55°; N5-O6-C7-O8 2°; C2-N5-C9-N10 154°                                     2.88

C/C(=N/O)N(c1nnon1)C(F)F

conformer  shape                                                                       relative energy (kcal/mol)
1          C2-N3-O4-H17 178°; C1-C2-N5-C6 119°; C2-N5-C6-N7 169°; C2-N5-C11-F12 -44°   0.00
2          C2-N3-O4-H17 -177°; C1-C2-N5-C6 -44°; C2-N5-C6-N7 -32°; C2-N5-C11-F12 144°  1.04